Enthalpies of homolysis, calculated (isolated molecules, 298.15 K, some bonds left out, ±0.5 kcal/mol)

C=CC1CCCCC1CC:

bond: radicals formed, enthalpy of homolysis (kcal/mol)
C-H: [CH]=CC1CCCCC1CC + hydrogen atom ([H]), 111.0
C-H: C=[C]C1CCCCC1CC + hydrogen atom ([H]), 107.7
C-H: [CH2]CC1CCCCC1C=C + hydrogen atom ([H]), 100.7
C-C: vinyl radical ([CH]=C) + CCC1[CH]CCCC1, 99.4
C-H: C=CC1[CH]CCCC1CC + hydrogen atom ([H]), 99.2
C-H: C=CC1C[CH]CCC1CC + hydrogen atom ([H]), 99.0
C-H: C=CC1CC[CH]CC1CC + hydrogen atom ([H]), 99.0
C-H: C=CC1CCC[CH]C1CC + hydrogen atom ([H]), 98.7
C-H: C=CC1CCCCC1[CH]C + hydrogen atom ([H]), 98.3
C-H: C=CC1CCCC[C]1CC + hydrogen atom ([H]), 97.4
C-C: [CH2]C1CCCCC1C=C + methyl radical ([CH3]), 88.8
C-C: C=CC1[CH]CCCC1 + ethyl radical ([CH2]C), 87.6
C-H: C=C[C]1CCCCC1CC + hydrogen atom ([H]), 84.9

C1Cc2nsnc2CN1:

N-H: C1Cc2nsnc2C[N]1 + hydrogen atom ([H]), 96.1
C-H: [CH]1Cc2nsnc2CN1 + hydrogen atom ([H]), 92.9
C-H: [CH]1CNCc2nsnc21 + hydrogen atom ([H]), 88.5
C-H: [CH]1NCCc2nsnc21 + hydrogen atom ([H]), 79.5

O=C(CO)Nc1cccc(S)c1:

C-H: O=C(CO)Nc1cc[c]c(S)c1 + hydrogen atom ([H]), 114.1
C-H: O=C(CO)Nc1[c]ccc(S)c1 + hydrogen atom ([H]), 114.0
C-H: O=C(CO)Nc1[c]c(S)ccc1 + hydrogen atom ([H]), 113.3
C-H: O=C(CO)Nc1c[c]cc(S)c1 + hydrogen atom ([H]), 112.9
C-N: [NH]C(=O)CO + Sc1c[c]ccc1, 111.2
O-H: [O]CC(=O)Nc1cccc(S)c1 + hydrogen atom ([H]), 105.1
N-H: O=C(CO)[N]c1cccc(S)c1 + hydrogen atom ([H]), 96.6
C-O: [CH2]C(=O)Nc1cccc(S)c1 + hydroxyl radical ([OH]), 91.3
C-S: O=C(CO)Nc1c[c]ccc1 + sulfanyl radical ([SH]), 88.0
C-N: O=[C]CO + [NH]c1cccc(S)c1, 86.1
C-C: O=[C]Nc1cccc(S)c1 + [CH2]O, 85.7
C-H: O=C([CH]O)Nc1cccc(S)c1 + hydrogen atom ([H]), 84.2
S-H: O=C(CO)Nc1cccc([S])c1 + hydrogen atom ([H]), 81.0

FC(F)c1nncs1:

C-H: FC(F)c1nn[c]s1 + hydrogen atom ([H]), 114.5
C-F: fluorine atom ([F]) + F[CH]c1nncs1, 107.1
C-C: F[CH]F + [c]1nncs1, 105.5
C-H: F[C](F)c1nncs1 + hydrogen atom ([H]), 103.6

C=C(C)C=CN(C)Cc1ccc([N+](=O)[O-])cc1:

C-C: C=[C]C + [CH]=CN(C)Cc1ccc([N+](=O)[O-])cc1, 116.0
C-H: C=C(C)C=CN(C)Cc1c[c]c([N+](=O)[O-])cc1 + hydrogen atom ([H]), 115.3
C-H: C=C(C)C=CN(C)Cc1[c]cc([N+](=O)[O-])cc1 + hydrogen atom ([H]), 113.3
C-H: [CH]=C(C)C=CN(C)Cc1ccc([N+](=O)[O-])cc1 + hydrogen atom ([H]), 112.7
C-H: C=C(C)C=[C]N(C)Cc1ccc([N+](=O)[O-])cc1 + hydrogen atom ([H]), 105.9
C-H: C=C(C)[C]=CN(C)Cc1ccc([N+](=O)[O-])cc1 + hydrogen atom ([H]), 103.6
C-N: [CH]=CC(=C)C + C[N]Cc1ccc([N+](=O)[O-])cc1, 96.2
C-C: [CH2]N(C)C=CC(=C)C + O=[N+]([O-])c1cc[c]cc1, 93.6
C-C: C=[C]C=CN(C)Cc1ccc([N+](=O)[O-])cc1 + methyl radical ([CH3]), 92.7
C-H: [CH2]C(=C)C=CN(C)Cc1ccc([N+](=O)[O-])cc1 + hydrogen atom ([H]), 90.6
C-H: [CH2]N(C=CC(=C)C)Cc1ccc([N+](=O)[O-])cc1 + hydrogen atom ([H]), 90.5
C-H: C=C(C)C=CN(C)[CH]c1ccc([N+](=O)[O-])cc1 + hydrogen atom ([H]), 80.3
C-N: C=C(C)C=CN(C)Cc1cc[c]cc1 + O=[N+][O-], 73.8
C-N: C=C(C)C=C[N]Cc1ccc([N+](=O)[O-])cc1 + methyl radical ([CH3]), 63.5
C-N: C=C(C)C=C[N]C + [CH2]c1ccc([N+](=O)[O-])cc1, 51.5

CCN1CCC(C(F)(F)F)CC1=O:

C-F: CCN1CCC([C](F)F)CC1=O + fluorine atom ([F]), 127.8
C-H: [CH2]CN1CCC(C(F)(F)F)CC1=O + hydrogen atom ([H]), 102.2
C-H: CCN1C[CH]C(C(F)(F)F)CC1=O + hydrogen atom ([H]), 100.4
C-C: CCN1CC[CH]CC1=O + F[C](F)F, 99.7
C-H: CCN1CC[C](C(F)(F)F)CC1=O + hydrogen atom ([H]), 99.4
C-H: CCN1CCC(C(F)(F)F)[CH]C1=O + hydrogen atom ([H]), 95.4
C-H: C[CH]N1CCC(C(F)(F)F)CC1=O + hydrogen atom ([H]), 94.8
C-N: ethyl radical ([CH2]C) + O=C1CC(C(F)(F)F)CC[N]1, 93.7
C-H: CCN1[CH]CC(C(F)(F)F)CC1=O + hydrogen atom ([H]), 90.5
C-C: methyl radical ([CH3]) + [CH2]N1CCC(C(F)(F)F)CC1=O, 83.6

Cn1ncc(N)n1:

C-N: Cn1n[c]cn1 + amino radical ([NH2]), 110.3
C-H: [CH2]n1ncc(N)n1 + hydrogen atom ([H]), 93.0
N-H: Cn1ncc([NH])n1 + hydrogen atom ([H]), 90.4
C-N: methyl radical ([CH3]) + NC1=N[N]N=C1, 82.1